Electron affinities of radicals (calculated, gas phase, 298.15 K, machine-learned potential, ±1.9 kJ/mol)

radical: anion, electron affinity (kJ/mol)
[CH2]S(=O)CON=O: [CH2-]S(=O)CON=O, 207.0
[CH2]C(=O)OCON=O: [CH2-]C(=O)OCON=O, 216.3